Relaxed molecules: calculated positions (bohr); atoms in no particular order

atom x y z
C1 -2.967 6.155 3.866
C2 1.903 -4.239 -1.955
H3 -3.518 7.685 5.097
H4 3.338 -10.100 -2.939
N5 2.931 -8.704 -1.716
H6 4.788 -6.079 -3.990
C7 -4.762 4.427 3.012
H8 -5.426 1.109 0.734
C9 -1.547 2.212 0.698
C10 -0.465 5.883 3.132
O11 -0.993 0.192 -0.820
H12 0.947 7.200 3.801
H13 -6.716 4.619 3.573
H14 0.354 -4.444 -0.632
C15 2.452 -1.730 -2.886
C16 1.139 0.347 -2.293
C17 0.269 3.907 1.553
H18 1.578 2.206 -3.022
H19 2.227 3.670 1.032
H20 4.016 -1.489 -4.181
H21 1.276 -9.004 -0.826
C22 3.241 -6.276 -2.665
C23 -4.063 2.460 1.426

Bonds of each atom but hydrogen, with their lengths:
C1: H3 2.040, C7 2.634, C10 2.622
C2: H14 2.047, C15 2.732, C22 2.538
N5: H4 1.900, H21 1.903, C22 2.625
C7: C1 2.634, H13 2.042, C23 2.622
C9: O11 2.587, C17 2.627, C23 2.631
C10: C1 2.622, H12 2.043, C17 2.634
O11: C9 2.587, C16 2.596
C15: C2 2.732, C16 2.528, H20 2.045
C16: O11 2.596, C15 2.528, H18 2.045
C17: C9 2.627, C10 2.634, H19 2.040
C22: C2 2.538, N5 2.625, H6 2.046
C23: C7 2.622, H8 2.040, C9 2.631

Double bonds: C2=C22, C15=C16
Aromatic bonds: C1:C7, C1:C10, C7:C23, C9:C17, C9:C23, C10:C17

SMILES: N/C=C/C=C\Oc1ccccc1

Atoms in the order of the SMILES: N5, C22, C2, C15, C16, O11, C9, C23, C7, C1, C10, C17

---

atom x y z
H1 2.380 6.523 -0.799
O2 0.312 2.104 -2.723
H3 4.636 -7.830 1.407
H4 1.338 -9.075 -1.690
H5 -1.207 9.303 1.408
C6 3.026 -4.164 2.028
O7 -2.752 -1.727 -1.018
O8 -2.789 5.722 1.724
H9 -2.760 0.632 2.130
H10 4.456 -3.591 3.370
C11 -2.980 0.664 0.076
H12 1.080 -0.632 2.298
C13 1.096 -2.476 1.423
C14 0.440 7.198 -1.029
C15 1.278 -7.233 -0.810
H16 0.101 7.324 -3.064
O17 0.089 9.535 0.147
C18 -1.163 2.569 -1.052
H19 -4.898 1.318 -0.304
H20 -2.106 -6.086 -2.766
C21 -0.654 -5.578 -1.426
C22 -1.309 5.235 0.044
C23 3.132 -6.537 0.927
C24 -0.746 -3.198 -0.304

Bonds of each atom but hydrogen, with their lengths:
O2: C18 2.277
C6: H10 2.043, C13 2.634, C23 2.618
O7: C11 2.639, C24 2.588
O8: C22 2.291
C11: O7 2.639, H9 2.066, C18 2.864, H19 2.062
C13: C6 2.634, H12 2.041, C24 2.626
C14: H1 2.067, H16 2.067, O17 2.640, C22 2.840
C15: H4 2.042, C21 2.617, C23 2.634
O17: H5 1.823, C14 2.640
C18: O2 2.277, C11 2.864, C22 2.886
C21: C15 2.617, H20 2.040, C24 2.633
C22: O8 2.291, C14 2.840, C18 2.886
C23: H3 2.041, C6 2.618, C15 2.634
C24: O7 2.588, C13 2.626, C21 2.633

Double bonds: O2=C18, O8=C22
Aromatic bonds: C6:C13, C6:C23, C13:C24, C15:C21, C15:C23, C21:C24

SMILES: O=C(CO)C(=O)COc1ccccc1

Atoms in the order of the SMILES: O8, C22, C14, O17, C18, O2, C11, O7, C24, C13, C6, C23, C15, C21

---

atom x y z
S1 -4.331 3.094 -0.069
N2 0.956 -1.576 1.850
H3 1.419 -2.436 -3.445
C4 -2.580 5.788 -1.095
H5 4.056 -6.347 -1.091
O6 -6.082 3.970 1.896
O7 2.341 -4.013 -3.541
H8 0.793 -5.953 -0.499
O9 0.099 0.434 -1.855
C10 -0.245 0.176 0.422
H11 4.528 -1.658 0.115
N12 -1.907 1.751 1.678
C13 2.524 -4.971 -1.070
H14 -0.986 5.124 -2.208
H15 0.698 -1.514 3.726
H16 -2.572 1.252 3.398
H17 3.982 -3.883 2.546
C18 3.145 -2.969 0.904
H19 -1.980 6.818 0.580
H20 -3.856 6.920 -2.243

Bonds of each atom but hydrogen, with their lengths:
S1: C4 3.373, O6 2.774, N12 3.276
N2: C10 2.560, H15 1.895, C18 2.762
C4: S1 3.373, H14 2.054, H19 2.056, H20 2.056
O6: S1 2.774
O7: H3 1.829, C13 2.657
O9: C10 2.317
C10: N2 2.560, O9 2.317, N12 2.612
N12: S1 3.276, C10 2.612, H16 1.910
C13: H5 2.059, O7 2.657, H8 2.070, C18 2.879
C18: N2 2.762, H11 2.063, C13 2.879, H17 2.057

Double bonds: S1=O6, O9=C10

SMILES: C[S@](=O)NC(=O)NCCO

Atoms in the order of the SMILES: C4, S1, O6, N12, C10, O9, N2, C18, C13, O7

---

atom x y z
F1 -5.161 -3.943 1.614
H2 -0.478 -3.643 -2.278
H3 4.207 4.392 -0.807
O4 0.650 3.172 0.379
C5 1.321 -2.747 -2.713
H6 1.722 -2.950 -4.711
O7 5.450 -0.019 0.387
C8 0.959 0.631 0.188
N9 3.507 -0.046 1.615
H10 -0.681 -2.621 2.056
H11 -1.385 0.345 3.468
O12 3.341 -0.444 3.881
H13 2.844 -3.608 -1.627
C14 -1.132 -0.648 1.692
C15 2.215 4.712 -1.211
H16 1.832 4.331 -3.190
H17 1.702 6.637 -0.741
F18 -6.044 -0.396 3.368
O19 -3.335 -0.453 0.149
C20 -5.423 -1.464 1.169
O21 1.195 -0.092 -2.260
F22 -7.304 -1.148 -0.430

Bonds of each atom but hydrogen, with their lengths:
F1: C20 2.532
O4: C8 2.567, C15 2.711
C5: H2 2.056, H6 2.048, H13 2.059, O21 2.696
O7: N9 2.299
C8: O4 2.567, N9 2.998, C14 2.876, O21 2.563
N9: O7 2.299, C8 2.998, O12 2.307
O12: N9 2.307
C14: C8 2.876, H10 2.056, H11 2.050, O19 2.697
C15: H3 2.058, O4 2.711, H16 2.051, H17 2.047
F18: C20 2.522
O19: C14 2.697, C20 2.534
C20: F1 2.532, F18 2.522, O19 2.534, F22 2.489
O21: C5 2.696, C8 2.563
F22: C20 2.489

Double bond: O7=N9

SMILES: COC(COC(F)(F)F)(OC)[N+](=O)[O-]

Atoms in the order of the SMILES: C5, O21, C8, C14, O19, C20, F1, F22, F18, O4, C15, N9, O7, O12